# Vibrations of C[C@H](C/C=N/c1ccccc1)[C@H]1[C@H](CO)CC[C@@H]2CCCN[C@@H]21, C20H30N2O (calculated, isolated molecules, harmonic)

Harmonic vibrations (cm^-1): 22, 35, 45, 64, 85, 97, 108, 120, 129, 144, 194, 204, 223, 240, 242, 273, 307, 309, 330, 340, 359, 375, 401, 414, 436, 443, 472, 494, 504, 519, 533, 556, 583, 604, 620, 625, 646, 710, 717, 775, 779, 799, 820, 833, 851, 854, 869, 889, 901, 916, 927, 935, 950, 960, 974, 985, 988, 992, 1005, 1013, 1017, 1018, 1037, 1047, 1056, 1065, 1086, 1095, 1098, 1100, 1104, 1122, 1134, 1148, 1167, 1170, 1182, 1192, 1202, 1212, 1229, 1240, 1244, 1245, 1264, 1282, 1292, 1310, 1316, 1323, 1328, 1345, 1354, 1357, 1365, 1370, 1374, 1377, 1383, 1386, 1387, 1394, 1401, 1407, 1411, 1419, 1431, 1454, 1482, 1483, 1488, 1494, 1497, 1500, 1504, 1506, 1506, 1522, 1526, 1540, 1627, 1646, 1710, 2984, 3008, 3019, 3020, 3021, 3023, 3028, 3032, 3032, 3033, 3039, 3048, 3051, 3058, 3063, 3071, 3076, 3080, 3090, 3100, 3103, 3116, 3119, 3177, 3184, 3192, 3198, 3207, 3502, 3715
Zero-point energy: 12.950 eV
Entropy at 298.15 K (vibrations below 60 cm^-1 counted as 60): 622.9 J/(mol K)
Rotational constants (GHz): 0.520, 0.140, 0.129